Bond dissociation enthalpy by substituent (calculated, gas phase, 298.15 K, ±0.03 eV)

substituent: molecule, product, bond dissociation enthalpy (eV)
- formyl: C#Cc1cccc(C(=O)OCC=O)c1, C#Cc1cccc(C(=O)O[CH]C=O)c1 + [H], 3.826
- cyano: C#Cc1cccc(C(=O)OCC#N)c1, C#Cc1cccc(C(=O)O[CH]C#N)c1 + [H], 3.917
- methylthio: C#Cc1cccc(C(=O)OCSC)c1, C#Cc1cccc(C(=O)O[CH]SC)c1 + [H], 4.089
- chloro: C#Cc1cccc(C(=O)OCCl)c1, C#Cc1cccc(C(=O)O[CH]Cl)c1 + [H], 4.257
- hydroxymethyl: C#Cc1cccc(C(=O)OCCO)c1, C#Cc1cccc(C(=O)O[CH]CO)c1 + [H], 4.332